# Electron affinities of radicals (computed, gas phase, 298.15 K, ±2 kJ/mol)

radical                  anion                     electron affinity (kJ/mol)
C=CCC(=O)N(C)CC[NH]      C=CCC(=O)N(C)CC[NH-]      113
C=C[CH]C(=O)N(C)CCC      C=C[CH-]C(=O)N(C)CCC      151
C=C[CH]C(=O)N(C)CCN      C=C[CH-]C(=O)N(C)CCN      168
C=CCC(=O)N(C)[CH]C(N)=O  C=CCC(=O)N(C)[CH-]C(N)=O  192
C=C[CH]C(=O)N(C)CC(N)=O  C=C[CH-]C(=O)N(C)CC(N)=O  204
C=CCC(=O)N(C)CC([NH])=O  C=CCC(=O)N(C)CC([NH-])=O  327